Calculated bond dissociation enthalpies (isolated molecules, 298.15 K, ±2 kJ/mol)

**CC#CC(O)C(C)O**

| bond | radicals formed | bond dissociation enthalpy (kJ/mol) |
| --- | --- | --- |
| C-C | [CH3] + [C]#CC(O)C(C)O | 525 |
| C-C | [C]#CC + CC(O)[CH]O | 506 |
| O-H | CC#CC(O)C(C)[O] + [H] | 450 |
| O-H | CC#CC([O])C(C)O + [H] | 447 |
| C-H | [CH2]C(O)C(O)C#CC + [H] | 430 |
| C-O | CC#CC(O)[CH]C + [OH] | 412 |
| C-H | CC#CC(O)[C](C)O + [H] | 395 |
| C-H | [CH2]C#CC(O)C(C)O + [H] | 383 |
| C-C | CC#CC(O)[CH]O + [CH3] | 372 |
| C-H | CC#C[C](O)C(C)O + [H] | 358 |
| C-O | CC#C[CH]C(C)O + [OH] | 356 |
| C-C | CC#C[CH]O + C[CH]O | 311 |

**CC#CC(O)C(O)CCF**

| bond | radicals formed | bond dissociation enthalpy (kJ/mol) |
| --- | --- | --- |
| C-C | [CH3] + [C]#CC(O)C(O)CCF | 526 |
| C-C | [C]#CC + O[CH]C(O)CCF | 502 |
| C-F | [CH2]CC(O)C(O)C#CC + [F] | 476 |
| O-H | CC#CC(O)C([O])CCF + [H] | 454 |
| O-H | CC#CC([O])C(O)CCF + [H] | 449 |
| C-H | CC#CC(O)C(O)[CH]CF + [H] | 426 |
| C-H | CC#CC(O)C(O)C[CH]F + [H] | 420 |
| C-O | CC#CC(O)[CH]CCF + [OH] | 410 |
| C-H | CC#CC(O)[C](O)CCF + [H] | 399 |
| C-C | [CH2]C(O)C(O)C#CC + [CH2]F | 391 |
| C-H | [CH2]C#CC(O)C(O)CCF + [H] | 383 |
| C-C | CC#CC(O)[CH]O + [CH2]CF | 375 |
| C-H | CC#C[C](O)C(O)CCF + [H] | 356 |
| C-O | CC#C[CH]C(O)CCF + [OH] | 355 |
| C-C | CC#C[CH]O + O[CH]CCF | 307 |

**CC#CC(O)C(O)CO**

| bond | radicals formed | bond dissociation enthalpy (kJ/mol) |
| --- | --- | --- |
| C-C | [CH3] + [C]#CC(O)C(O)CO | 527 |
| C-C | [C]#CC + O[CH]C(O)CO | 492 |
| O-H | CC#CC(O)C([O])CO + [H] | 455 |
| O-H | CC#CC(O)C(O)C[O] + [H] | 445 |
| O-H | CC#CC([O])C(O)CO + [H] | 443 |
| C-O | CC#CC(O)[CH]CO + [OH] | 416 |
| C-H | CC#CC(O)[C](O)CO + [H] | 403 |
| C-O | [CH2]C(O)C(O)C#CC + [OH] | 403 |
| C-H | CC#CC(O)C(O)[CH]O + [H] | 398 |
| C-H | [CH2]C#CC(O)C(O)CO + [H] | 383 |
| C-C | CC#CC(O)[CH]O + [CH2]O | 362 |
| C-H | CC#C[C](O)C(O)CO + [H] | 358 |
| C-O | CC#C[CH]C(O)CO + [OH] | 353 |
| C-C | CC#C[CH]O + O[CH]CO | 308 |

**CC#CC(O)C(O)COC**

| bond | radicals formed | bond dissociation enthalpy (kJ/mol) |
| --- | --- | --- |
| C-C | [CH3] + [C]#CC(O)C(O)COC | 525 |
| C-C | [C]#CC + COCC(O)[CH]O | 499 |
| O-H | CC#CC(O)C([O])COC + [H] | 456 |
| O-H | CC#CC([O])C(O)COC + [H] | 454 |
| C-O | CC#CC(O)[CH]COC + [OH] | 414 |
| C-H | [CH2]OCC(O)C(O)C#CC + [H] | 410 |
| C-H | CC#CC(O)C(O)[CH]OC + [H] | 407 |
| C-H | CC#CC(O)[C](O)COC + [H] | 407 |
| C-H | [CH2]C#CC(O)C(O)COC + [H] | 381 |
| C-O | [CH2]C(O)C(O)C#CC + C[O] | 366 |
| C-C | CC#CC(O)[CH]O + [CH2]OC | 361 |
| C-H | CC#C[C](O)C(O)COC + [H] | 357 |
| C-O | CC#C[CH]C(O)COC + [OH] | 355 |
| C-O | CC#CC(O)C(O)C[O] + [CH3] | 354 |
| C-C | CC#C[CH]O + COC[CH]O | 309 |

**CC#CCC(O)C(O)c1cccs1**

| bond | radicals formed | bond dissociation enthalpy (kJ/mol) |
| --- | --- | --- |
| C-C | [C]#CC + [CH2]C(O)C(O)c1cccs1 | 530 |
| C-C | [CH3] + [C]#CCC(O)C(O)c1cccs1 | 525 |
| C-H | CC#CCC(O)C(O)c1cc[c]s1 + [H] | 491 |
| C-H | CC#CCC(O)C(O)c1c[c]cs1 + [H] | 483 |
| C-H | CC#CCC(O)C(O)c1[c]ccs1 + [H] | 482 |
| O-H | CC#CCC([O])C(O)c1cccs1 + [H] | 453 |
| O-H | CC#CCC(O)C([O])c1cccs1 + [H] | 447 |
| C-C | CC#CCC(O)[CH]O + [c]1cccs1 | 443 |
| C-O | CC#CC[CH]C(O)c1cccs1 + [OH] | 417 |
| C-H | CC#CC[C](O)C(O)c1cccs1 + [H] | 399 |
| C-H | [CH2]C#CCC(O)C(O)c1cccs1 + [H] | 381 |
| C-H | CC#C[CH]C(O)C(O)c1cccs1 + [H] | 376 |
| C-O | CC#CCC(O)[CH]c1cccs1 + [OH] | 353 |
| C-H | CC#CCC(O)[C](O)c1cccs1 + [H] | 340 |
| C-C | [CH2]C#CC + O[CH]C(O)c1cccs1 | 321 |
| C-C | CC#CC[CH]O + O[CH]c1cccs1 | 309 |

**CC(=O)C(O)C(O)C[N+](=O)[O-]**

| bond | radicals formed | bond dissociation enthalpy (kJ/mol) |
| --- | --- | --- |
| O-H | CC(=O)C(O)C([O])C[N+](=O)[O-] + [H] | 459 |
| O-H | CC(=O)C([O])C(O)C[N+](=O)[O-] + [H] | 454 |
| C-H | CC(=O)C(O)C(O)[CH][N+](=O)[O-] + [H] | 411 |
| C-H | [CH2]C(=O)C(O)C(O)C[N+](=O)[O-] + [H] | 401 |
| C-O | CC(=O)C(O)[CH]C[N+](=O)[O-] + [OH] | 398 |
| C-H | CC(=O)C(O)[C](O)C[N+](=O)[O-] + [H] | 390 |
| C-O | CC(=O)[CH]C(O)C[N+](=O)[O-] + [OH] | 379 |
| C-C | [CH3] + O=[C]C(O)C(O)C[N+](=O)[O-] | 375 |
| C-C | CC(=O)C(O)[CH]O + [CH2][N+](=O)[O-] | 362 |
| C-H | CC(=O)[C](O)C(O)C[N+](=O)[O-] + [H] | 346 |
| C-C | C[C]=O + O=[N+]([O-])CC(O)[CH]O | 338 |
| C-C | CC(=O)[CH]O + O=[N+]([O-])C[CH]O | 285 |
| C-N | [CH2]C(O)C(O)C(C)=O + O=[N+][O-] | 259 |